Conformers of O=C(Nc1ccccn1)Nc1nc[nH]n1, calculated (gas phase, atoms numbered as in the SMILES, hydrogens last, ±0.004 eV):

conformer: shape | ΔE (eV)
- 1: O1-C2-N3-C4 0°; C2-N3-C4-C5 0°; O1-C2-N10-C11 179°; C2-N10-C11-N12 -179°; hydrogen bond N3-H···N15 1.95 Å | 0.000
- 2: O1-C2-N3-C4 -180°; C2-N3-C4-C5 180°; O1-C2-N10-C11 0°; C2-N10-C11-N12 180°; hydrogen bond N10-H···N9 1.88 Å | 0.184
- 3: O1-C2-N3-C4 180°; C2-N3-C4-C5 -180°; O1-C2-N10-C11 0°; C2-N10-C11-N12 1°; hydrogen bond N10-H···N9 1.87 Å | 0.247
- 4: O1-C2-N3-C4 1°; C2-N3-C4-C5 -1°; O1-C2-N10-C11 2°; C2-N10-C11-N12 178° | 0.305
- 5: O1-C2-N3-C4 -1°; C2-N3-C4-C5 180°; O1-C2-N10-C11 -178°; C2-N10-C11-N12 -2°; hydrogen bond N3-H···N12 1.90 Å | 0.333